Isomers of C6H9NO3, computed (isolated molecules, 298.15 K, machine-learned potential, ±0.8 kJ/mol)

isomer: relative enthalpy (kJ/mol)
- CC(=O)[C@H]1CC[C@@H]1[N+](=O)[O-]: 0.0
- CC(=O)[C@H]1CC[C@H]1[N+](=O)[O-]: 5.8